# Tautomers (computed, isolated molecules, 298.15 K, ±0.4 kcal/mol)

tautomer A: tautomer B | ΔH (A to B) (kcal/mol) | ΔG (A to B) (kcal/mol) | B at equilibrium (%)
CSC1C(=O)OCC1Br: CSC1=C(O)OCC1Br | 15.0 | 14.8 | <1